Reaction energies, calculated (isolated molecules, 298.15 K, ±0.5 kcal/mol):

reaction: heat of reaction (kcal/mol)
CCC=[O+][O-] + chlorine, ClCl = CC(Cl)C=[O+][O-] + hydrogen chloride, Cl: -27.1
CCC=[O+][O-] + methane, C = ethane, CC + CC=[O+][O-]: 2.2
CCC=[O+][O-] + chlorine, ClCl = [O-][O+]=CCCCl + hydrogen chloride, Cl: -27.3